# Calculated bond dissociation enthalpies (gas phase, 298.15 K, some bonds left out, ±0.7 kcal/mol)

## CCC(=Cc1ccccc1NC(=O)c1ncno1)CC

bond	radicals formed	bond dissociation enthalpy (kcal/mol)
C-C	[CH3] + [CH2]C(=Cc1ccccc1NC(=O)c1ncno1)CC	75.3
C-C	[CH2]C + CC[C]=Cc1ccccc1NC(=O)c1ncno1	95.8
C-C	[CH]=C(CC)CC + O=C(Nc1[c]cccc1)c1ncno1	117.5
C-N	CCC(=Cc1[c]cccc1)CC + [NH]C(=O)c1ncno1	115.7
C-N	CCC(=Cc1ccccc1[NH])CC + O=[C]c1ncno1	91.6
C-C	CCC(=Cc1ccccc1N[C]=O)CC + [c]1ncno1	106.9
C-H	[CH2]CC(=Cc1ccccc1NC(=O)c1ncno1)CC + [H]	101.1
C-H	C[CH]C(=Cc1ccccc1NC(=O)c1ncno1)CC + [H]	85.5
C-H	CCC(=[C]c1ccccc1NC(=O)c1ncno1)CC + [H]	99.8
C-H	CCC(=Cc1[c]cccc1NC(=O)c1ncno1)CC + [H]	113.0
C-H	CCC(=Cc1c[c]ccc1NC(=O)c1ncno1)CC + [H]	113.2
C-H	CCC(=Cc1cc[c]cc1NC(=O)c1ncno1)CC + [H]	112.9
C-H	CCC(=Cc1ccc[c]c1NC(=O)c1ncno1)CC + [H]	113.4
N-H	CCC(=Cc1ccccc1[N]C(=O)c1ncno1)CC + [H]	101.5
C-H	CCC(=Cc1ccccc1NC(=O)c1n[c]no1)CC + [H]	119.2

## CCC(=NO)c1cnnc2c1CCCCN2

bond	radicals formed	bond dissociation enthalpy (kcal/mol)
C-C	[CH3] + [CH2]C(=NO)c1cnnc2c1CCCCN2	77.3
C-C	[CH2]C + ON=[C]c1cnnc2c1CCCCN2	93.0
N-O	CCC(=[N])c1cnnc2c1CCCCN2 + [OH]	62.3
C-C	CC[C]=NO + [c]1cnnc2c1CCCCN2	106.9
C-H	[CH2]CC(=NO)c1cnnc2c1CCCCN2 + [H]	102.3
C-H	C[CH]C(=NO)c1cnnc2c1CCCCN2 + [H]	87.6
O-H	CCC(=N[O])c1cnnc2c1CCCCN2 + [H]	85.2
C-H	CCC(=NO)c1[c]nnc2c1CCCCN2 + [H]	108.5
C-H	CCC(=NO)c1cnnc2c1[CH]CCCN2 + [H]	88.2
C-H	CCC(=NO)c1cnnc2c1C[CH]CCN2 + [H]	98.9
C-H	CCC(=NO)c1cnnc2c1CC[CH]CN2 + [H]	100.5
C-H	CCC(=NO)c1cnnc2c1CCC[CH]N2 + [H]	91.8
N-H	CCC(=NO)c1cnnc2c1CCCC[N]2 + [H]	100.5

## CCC(=O)N(CCO)c1c(F)[nH]c(Cl)c1OCC(=O)n1nccn1

bond	radicals formed	bond dissociation enthalpy (kcal/mol)
C-C	[CH3] + [CH2]C(=O)N(CCO)c1c(F)[nH]c(Cl)c1OCC(=O)n1nccn1	86.3
C-C	[CH2]C + O=[C]N(CCO)c1c(F)[nH]c(Cl)c1OCC(=O)n1nccn1	88.8
C-N	CC[C]=O + O=C(COc1c(Cl)[nH]c(F)c1[N]CCO)n1nccn1	80.7
C-N	CCC(=O)[N]c1c(F)[nH]c(Cl)c1OCC(=O)n1nccn1 + [CH2]CO	80.0
C-C	[CH2]N(C(=O)CC)c1c(F)[nH]c(Cl)c1OCC(=O)n1nccn1 + [CH2]O	86.6
C-O	[CH2]CN(C(=O)CC)c1c(F)[nH]c(Cl)c1OCC(=O)n1nccn1 + [OH]	99.2
C-N	CCC(=O)[N]CCO + O=C(COc1[c]c(F)[nH]c1Cl)n1nccn1	113.8
C-F	CCC(=O)N(CCO)c1[c][nH]c(Cl)c1OCC(=O)n1nccn1 + [F]	127.6
C-Cl	CCC(=O)N(CCO)c1c(OCC(=O)n2nccn2)[c][nH]c1F + [Cl]	101.4
C-O	CCC(=O)N(CCO)c1[c]c(Cl)[nH]c1F + [O]CC(=O)n1nccn1	109.8
C-O	CCC(=O)N(CCO)c1c(F)[nH]c(Cl)c1[O] + [CH2]C(=O)n1nccn1	50.8
C-C	[CH2]Oc1c(Cl)[nH]c(F)c1N(CCO)C(=O)CC + O=[C]n1nccn1	91.6
C-H	[CH2]CC(=O)N(CCO)c1c(F)[nH]c(Cl)c1OCC(=O)n1nccn1 + [H]	101.3
C-H	C[CH]C(=O)N(CCO)c1c(F)[nH]c(Cl)c1OCC(=O)n1nccn1 + [H]	97.0
C-H	CCC(=O)N([CH]CO)c1c(F)[nH]c(Cl)c1OCC(=O)n1nccn1 + [H]	96.7
C-H	CCC(=O)N(C[CH]O)c1c(F)[nH]c(Cl)c1OCC(=O)n1nccn1 + [H]	97.4
O-H	CCC(=O)N(CC[O])c1c(F)[nH]c(Cl)c1OCC(=O)n1nccn1 + [H]	111.0
N-H	CCC(=O)N(CCO)C1=C(F)[N]C(Cl)=C1OCC(=O)n1nccn1 + [H]	76.0
C-H	CCC(=O)N(CCO)c1c(F)[nH]c(Cl)c1O[CH]C(=O)n1nccn1 + [H]	89.7
C-H	CCC(=O)N(CCO)c1c(F)[nH]c(Cl)c1OCC(=O)n1n[c]cn1 + [H]	119.3

## CCC(=O)N(c1nc(C(F)(F)F)n[nH]1)C(Cl)(C(=O)OC)C(F)(F)F

bond	radicals formed	bond dissociation enthalpy (kcal/mol)
C-C	[CH3] + [CH2]C(=O)N(c1nc(C(F)(F)F)n[nH]1)C(Cl)(C(=O)OC)C(F)(F)F	88.2
C-C	[CH2]C + COC(=O)C(Cl)(N([C]=O)c1nc(C(F)(F)F)n[nH]1)C(F)(F)F	87.7
C-N	CC[C]=O + COC(=O)C(Cl)([N]c1nc(C(F)(F)F)n[nH]1)C(F)(F)F	76.8
C-N	CCC(=O)[N]C(Cl)(C(=O)OC)C(F)(F)F + FC(F)(F)c1n[c][nH]n1	108.7
C-C	CCC(=O)N(c1n[c]n[nH]1)C(Cl)(C(=O)OC)C(F)(F)F + F[C](F)F	112.6
C-F	CCC(=O)N(c1nc([C](F)F)n[nH]1)C(Cl)(C(=O)OC)C(F)(F)F + [F]	125.3
C-N	CCC(=O)[N]c1nc(C(F)(F)F)n[nH]1 + COC(=O)[C](Cl)C(F)(F)F	65.3
C-Cl	CCC(=O)N([C](C(=O)OC)C(F)(F)F)c1nc(C(F)(F)F)n[nH]1 + [Cl]	65.3
C-C	CCC(=O)N([C](Cl)C(F)(F)F)c1nc(C(F)(F)F)n[nH]1 + CO[C]=O	75.5
C-O	CCC(=O)N(c1nc(C(F)(F)F)n[nH]1)C(Cl)([C]=O)C(F)(F)F + C[O]	101.0
C-O	CCC(=O)N(c1nc(C(F)(F)F)n[nH]1)C(Cl)(C([O])=O)C(F)(F)F + [CH3]	92.0
C-C	CCC(=O)N([C](Cl)C(=O)OC)c1nc(C(F)(F)F)n[nH]1 + F[C](F)F	72.3
C-F	CCC(=O)N(c1nc(C(F)(F)F)n[nH]1)C(Cl)([C](F)F)C(=O)OC + [F]	125.5
C-H	[CH2]CC(=O)N(c1nc(C(F)(F)F)n[nH]1)C(Cl)(C(=O)OC)C(F)(F)F + [H]	102.3
N-H	CCC(=O)N(C1=NC(C(F)(F)F)=N[N]1)C(Cl)(C(=O)OC)C(F)(F)F + [H]	106.5
C-H	[CH2]OC(=O)C(Cl)(N(C(=O)CC)c1nc(C(F)(F)F)n[nH]1)C(F)(F)F + [H]	101.0